Calculated positions (pm) and forces (nN, ±0.014), a distorted molecule. Atoms in the order of the SMILES, hydrogens last

# CC(=O)N[C@H]1CC1=O

Energy above the relaxed shape: 48 zJ

| atom | x (pm) | y (pm) | z (pm) | Fx (nN) | Fy (nN) | Fz (nN) |
| --- | --- | --- | --- | --- | --- | --- |
| C1 | -41.9 | -136.0 | -212.6 | -0.035 | 0.022 | 0.022 |
| C2 | -19.8 | -108.2 | -66.1 | 0.013 | 0.044 | 0.089 |
| O3 | 12.2 | -194.2 | 13.4 | 0.015 | -0.001 | -0.023 |
| N4 | -39.2 | 21.6 | -27.1 | -0.438 | 0.244 | -0.344 |
| C5 | -31.6 | 57.2 | 110.2 | -0.941 | -0.414 | -0.695 |
| C6 | 108.0 | 84.6 | 165.0 | 0.710 | -2.903 | 7.740 |
| C7 | 18.7 | 191.6 | 143.8 | -0.903 | 1.785 | -1.243 |
| O8 | 0.0 | 309.4 | 135.5 | -0.184 | 0.337 | 0.164 |
| H9 | -136.0 | -189.5 | -223.7 | 0.002 | 0.003 | 0.000 |
| H10 | -45.3 | -45.5 | -272.9 | 0.004 | -0.001 | 0.000 |
| H11 | 37.8 | -200.6 | -248.0 | 0.033 | -0.017 | -0.015 |
| H12 | -75.9 | 88.1 | -92.7 | -0.057 | -0.046 | -0.069 |
| H13 | -103.2 | 10.1 | 176.6 | 0.285 | -0.225 | 0.033 |
| H14 | 120.0 | 47.2 | 277.2 | -0.375 | 1.457 | -3.802 |
| H15 | 195.4 | 67.6 | 111.3 | 1.874 | -0.282 | -1.855 |